# Effects of one substituent (calculated, isolated molecules, 298.15 K, ±0.5 kcal/mol)

## Bond dissociation enthalpy

substituent    molecule                    product                             bond dissociation enthalpy (kcal/mol)
dimethylamino  CN(C)CNC(=O)C(N)C(N)=O      CN(C)C[N]C(=O)C(N)C(N)=O + [H]      110.7
ethynyl        C#CCNC(=O)C(N)C(N)=O        C#CC[N]C(=O)C(N)C(N)=O + [H]        111.5
hydroxymethyl  NC(=O)C(N)C(=O)NCCO         NC(=O)C(N)C(=O)[N]CCO + [H]         111.6
amino          NCNC(=O)C(N)C(N)=O          NC[N]C(=O)C(N)C(N)=O + [H]          110.8
cyano          N#CCNC(=O)C(N)C(N)=O        N#CC[N]C(=O)C(N)C(N)=O + [H]        111.1
fluoro         NC(=O)C(N)C(=O)NCF          NC(=O)C(N)C(=O)[N]CF + [H]          112.4
bromo          NC(=O)C(N)C(=O)NCBr         NC(=O)C(N)C(=O)[N]CBr + [H]         113.6
acetamido      CC(=O)NCNC(=O)C(N)C(N)=O    CC(=O)NC[N]C(=O)C(N)C(N)=O + [H]    116.4
benzyl         NC(=O)C(N)C(=O)NCCc1ccccc1  NC(=O)C(N)C(=O)[N]CCc1ccccc1 + [H]  112.4
mercapto       NC(=O)C(N)C(=O)NCS          NC(=O)C(N)C(=O)[N]CS + [H]          114.2
vinyl          C=CCNC(=O)C(N)C(N)=O        C=CC[N]C(=O)C(N)C(N)=O + [H]        111.6
carboxy        NC(=O)C(N)C(=O)NCC(=O)O     NC(=O)C(N)C(=O)[N]CC(=O)O + [H]     111.8

substituent    molecule                        product                                  bond dissociation enthalpy (kcal/mol)
phenyl         NC(=O)c1cccc(OCc2ccccc2)c1      NC(=O)c1cccc(O[CH]c2ccccc2)c1 + [H]      85.9
chloro         NC(=O)c1cccc(OCCl)c1            NC(=O)c1cccc(O[CH]Cl)c1 + [H]            96.9
formyl         NC(=O)c1cccc(OCC=O)c1           NC(=O)c1cccc(O[CH]C=O)c1 + [H]           85.8
benzyl         NC(=O)c1cccc(OCCc2ccccc2)c1     NC(=O)c1cccc(O[CH]Cc2ccccc2)c1 + [H]     96.2
nitro          NC(=O)c1cccc(OC[N+](=O)[O-])c1  NC(=O)c1cccc(O[CH][N+](=O)[O-])c1 + [H]  95.7
carboxy        NC(=O)c1cccc(OCC(=O)O)c1        NC(=O)c1cccc(O[CH]C(=O)O)c1 + [H]        90.0
methyl         CCOc1cccc(C(N)=O)c1             C[CH]Oc1cccc(C(N)=O)c1 + [H]             96.8
acetyl         CC(=O)COc1cccc(C(N)=O)c1        CC(=O)[CH]Oc1cccc(C(N)=O)c1 + [H]        87.1
bromo          NC(=O)c1cccc(OCBr)c1            NC(=O)c1cccc(O[CH]Br)c1 + [H]            97.3
cyano          N#CCOc1cccc(C(N)=O)c1           N#C[CH]Oc1cccc(C(N)=O)c1 + [H]           88.5
hydroxymethyl  NC(=O)c1cccc(OCCO)c1            NC(=O)c1cccc(O[CH]CO)c1 + [H]            97.7
cyclopropyl    NC(=O)c1cccc(OCC2CC2)c1         NC(=O)c1cccc(O[CH]C2CC2)c1 + [H]         95.2

## Proton affinity

substituent      molecule             product                  proton affinity (kcal/mol)
methylthio       CCNC(=O)OCSC         CCNC(=O)[OH+]CSC         186.0
mercapto         CCNC(=O)OCS          CCNC(=O)[OH+]CS          181.3
acetyl           CCNC(=O)OCC(C)=O     CCNC(=O)[OH+]CC(C)=O     193.1
hydroxy          CCNC(=O)OCO          CCNC(=O)[OH+]CO          181.3
vinyl            C=CCOC(=O)NCC        C=CC[OH+]C(=O)NCC        186.3
methyl           CCNC(=O)OCC          CCNC(=O)[OH+]CC          184.8
hydroxymethyl    CCNC(=O)OCCO         CCNC(=O)[OH+]CCO         189.6
ethyl            CCCOC(=O)NCC         CCC[OH+]C(=O)NCC         186.0
ethynyl          C#CCOC(=O)NCC        C#CC[OH+]C(=O)NCC        182.0
methoxycarbonyl  CCNC(=O)OCC(=O)OC    CCNC(=O)[OH+]CC(=O)OC    191.1
carboxy          CCNC(=O)OCC(=O)O     CCNC(=O)[OH+]CC(=O)O     186.9
benzyl           CCNC(=O)OCCc1ccccc1  CCNC(=O)[OH+]CCc1ccccc1  192.5